## Enthalpies of isomers of C9H13NO2 (computed, gas phase, 298.15 K, ±0.9 kJ/mol)

isomer	enthalpy above the lowest of these (kJ/mol)
CC(C)(C)/C=C/C(=O)OCC#N	0
CC(C)(C)/C=C\C(=O)OCC#N	23